Heats of reaction, computed (isolated molecules, 298.15 K, ±1.8 to 4 kJ/mol)

reaction: type | ΔH (kJ/mol)
- N#Cc1ccc(C2=NOCC2)cc1 + chlorine, ClCl → N#Cc1ccc(C2=NOC(Cl)C2)cc1 + hydrogen chloride, Cl: chlorination of a saturated carbon | -134
- N#Cc1ccc(C2=NOCC2)cc1 + nitric acid, O[N+](=O)[O-] → N#Cc1ccc(C2=NOCC2)cc1[N+](=O)[O-] + water, O: nitration of the aromatic ring with nitric acid | -98
- NCC1=NOCC1 + chlorine, ClCl → NC(Cl)C1=NOCC1 + hydrogen chloride, Cl: chlorination of a saturated carbon | -137
- NCC1=NOCC1 + methane, C → CC1=NOCC1 + methylamine, CN: exchange of groups with methane | 16
- Nc1ccc(C2=NOCC2)cc1 + chlorine, ClCl → Nc1ccc(C2=NOCC2)c(Cl)c1 + hydrogen chloride, Cl: chlorination of the aromatic ring | -112
- Nc1ccc(C2=NOCC2)cc1 + hydrogen, [H][H] → Nc1ccc(C2CCON2)cc1: hydrogenation of the C=N bond | -29
- O=C(O)CC1=NOCC1 + chlorine, ClCl → O=C(O)CC1=NOC(Cl)C1 + hydrogen chloride, Cl: chlorination of a saturated carbon | -137
- O=C(O)CC1=NOCC1 + methane, C → acetic acid, CC(=O)O + CC1=NOCC1: exchange of groups with methane | 4
- O=[N+]([O-])C1=NOCC1 + 3 hydrogen, [H][H] → NC1=NOCC1 + 2 water, O: reduction of the nitro group with hydrogen | -501
- O=[N+]([O-])C1=NOCC1 + chlorine, ClCl → O=[N+]([O-])C1=NOCC1Cl + hydrogen chloride, Cl: chlorination of a saturated carbon | -106
- O=[N+]([O-])c1ccc(C2=NOCC2)cc1 + 3 hydrogen, [H][H] → Nc1ccc(C2=NOCC2)cc1 + 2 water, O: reduction of the nitro group with hydrogen | -462
- O=[N+]([O-])c1ccc(C2=NOCC2)cc1 + chlorine, ClCl → O=[N+]([O-])c1ccc(C2=NOCC2)cc1Cl + hydrogen chloride, Cl: chlorination of the aromatic ring | -92
- OC1=NOCC1 + hydrogen, [H][H] → OC1CCON1: hydrogenation of the C=N bond | -46
- OC1=NOCC1 + chlorine, ClCl → OC1=NOC(Cl)C1 + hydrogen chloride, Cl: chlorination of a saturated carbon | -136
- SC1=NOCC1 + chlorine, ClCl → SC1=NOCC1Cl + hydrogen chloride, Cl: chlorination of a saturated carbon | -113
- SC1=NOCC1 + chlorine, ClCl → SC1=NOC(Cl)C1 + hydrogen chloride, Cl: chlorination of a saturated carbon | -135
- [SiH3]C1=NOCC1 + chlorine, ClCl → [SiH3]C1=NOCC1Cl + hydrogen chloride, Cl: chlorination of a saturated carbon | -119
- [SiH3]C1=NOCC1 + hydrogen, [H][H] → [SiH3]C1CCON1: hydrogenation of the C=N bond | -39
- c1cc(C2=NOCC2)ccn1 + hydrogen, [H][H] → c1cc(C2CCON2)ccn1: hydrogenation of the C=N bond | -34
- c1cc(C2=NOCC2)ccn1 + chlorine, ClCl → ClC1CON=C1c1ccncc1 + hydrogen chloride, Cl: chlorination of a saturated carbon | -116
- c1ccc(OC2=NOCC2)cc1 + chlorine, ClCl → Clc1ccccc1OC1=NOCC1 + hydrogen chloride, Cl: chlorination of the aromatic ring | -118
- c1ccc(OC2=NOCC2)cc1 + hydrogen, [H][H] → c1ccc(OC2CCON2)cc1: hydrogenation of the C=N bond | -59
- c1coc(C2=NOCC2)c1 + nitric acid, O[N+](=O)[O-] → O=[N+]([O-])c1ccoc1C1=NOCC1 + water, O: nitration of the aromatic ring with nitric acid | -100
- c1coc(C2=NOCC2)c1 + chlorine, ClCl → Clc1coc(C2=NOCC2)c1 + hydrogen chloride, Cl: chlorination of the aromatic ring | -107